Bond lengths and angles of C[N@]1C[C@]1(OCCCO)O[C@](NN)(n1ccnn1)P(C)C, calculated (gas phase, atoms numbered as in the SMILES, hydrogens last)

bond,length (Å)
C1-N2,1.457
N2-C3,1.484
C3-C4,1.469
C4-O5,1.377
O5-C6,1.441
C6-C7,1.516
C7-C8,1.521
C8-O9,1.422
C4-O10,1.399
O10-C11,1.430
C11-N12,1.444
N12-N13,1.424
C11-N14,1.458
N14:C15,1.357
C15:C16,1.369
C16:N17,1.360
N17:N18,1.301
C11-P19,1.894
P19-C20,1.832
P19-C21,1.829
C4-N2,1.425
N18:N14,1.349
C1-H22,1.088
C1-H23,1.092
C1-H24,1.087
C3-H25,1.080
C3-H26,1.082
C6-H27,1.090
C6-H28,1.091
C7-H29,1.093
C7-H30,1.091
C8-H31,1.095
C8-H32,1.088
O9-H33,0.962
N12-H34,1.014
N13-H35,1.010
N13-H36,1.017
C15-H37,1.073
C16-H38,1.074
C20-H39,1.090
C20-H40,1.090
C20-H41,1.089
C21-H42,1.091
C21-H43,1.088
C21-H44,1.087

angle,value (degrees)
C1-N2-C3,116.4
C1-N2-C4,118.3
C3-N2-C4,60.6
N2-C3-C4,57.7
C3-C4-O5,119.9
C3-C4-O10,119.3
C3-C4-N2,61.7
O5-C4-O10,113.7
O5-C4-N2,117.0
O10-C4-N2,115.3
C4-O5-C6,114.7
O5-C6-C7,109.0
C6-C7-C8,114.0
C7-C8-O9,112.7